Enthalpies of isomers, computed (isolated molecules, 298.15 K):

C11H17N5O3S2Si (±0.014 eV):

isomer,enthalpy above the lowest of these (eV)
C[C@@H](C[Si](C)(C)C)[C@@H](Sc1cnns1)C(=O)Oc1nnon1,0.000
C[C@@H](C[Si](C)(C)C)[C@H](Sc1cnns1)C(=O)Oc1nnon1,0.075

C6H10BFO3 (±0.009 eV):

isomer,enthalpy above the lowest of these (eV)
C=C(CF)CO/C=C\B(O)O,0.000
C=C(CF)CO/C=C/B(O)O,0.035

C15H11N3O (±0.013 eV):

isomer,enthalpy above the lowest of these (eV)
N#Cc1nnccc1/C=C/CC(=O)c1ccccc1,0.000
N#Cc1nnccc1/C=C\CC(=O)c1ccccc1,0.057

C8H8N2O2 (±0.01 eV):

isomer,enthalpy above the lowest of these (eV)
C/N=C/c1ccc([N+](=O)[O-])cc1,0.000
C/N=C\c1ccc([N+](=O)[O-])cc1,0.283

C13H14N2O2 (±0.012 eV):

isomer,enthalpy above the lowest of these (eV)
Cc1nnoc1/C=C(\CCO)c1ccccc1,0.000
Cc1nnoc1/C=C(/CCO)c1ccccc1,0.030

C9H14O (±0.009 eV):

isomer,enthalpy above the lowest of these (eV)
CC(=O)/C(C)=C/C1CCC1,0.000
CC(=O)/C(C)=C\C1CCC1,0.123

C11H11NO2S2 (±0.03 eV):

isomer,enthalpy above the lowest of these (eV)
CSc1ccc2ccc(S(C)(=O)=O)cc2n1,0.000
CSc1ccc2ccc(S(C)(=O)=O)nc2c1,0.180
CS(=O)(=O)c1ccc(-c2ccc(N)cc2)s1,0.240

C14H12ClFO (±0.03 eV):

isomer,enthalpy above the lowest of these (eV)
F[C@@H](Cc1ccc(Cl)cc1)Oc1ccccc1,0.000
Fc1ccc(COCc2ccc(Cl)cc2)cc1,0.491